## Geometry (calculated, isolated molecules, Å, at the energy minimum)

### CS(=O)(=O)c1cc(C(F)(F)F)ccn1, C7H6F3NO2S

Rotational constants (GHz): 1.294, 0.346, 0.306

20
CS(=O)(=O)c1cc(C(F)(F)F)ccn1 C7H6F3NO2S
C 1.518 0.652 -2.836
S 1.944 0.742 -1.130
O 2.347 2.081 -0.834
O 2.795 -0.362 -0.798
C 0.383 0.442 -0.313
C 0.340 -0.458 0.737
C -0.882 -0.609 1.385
C -0.984 -1.572 2.536
F -0.667 -2.811 2.152
F -2.215 -1.609 3.047
F -0.146 -1.235 3.520
C -1.977 0.120 0.952
C -1.812 0.982 -0.130
N -0.651 1.152 -0.759
H 1.163 -0.350 -3.061
H 2.439 0.863 -3.374
H 0.763 1.403 -3.045
H 1.224 -1.010 1.021
H -2.937 0.021 1.433
H -2.647 1.559 -0.502

### CS(=O)(=O)c1cc(C2CC2)ccn1, C9H11NO2S

Rotational constants (GHz): 1.306, 0.468, 0.383

24
CS(=O)(=O)c1cc(C2CC2)ccn1 C9H11NO2S
C -0.578 -0.910 -3.670
S -0.981 0.396 -2.557
O -2.369 0.706 -2.712
O 0.003 1.433 -2.681
C -0.744 -0.356 -0.956
C -0.028 0.339 0.001
C 0.098 -0.230 1.271
C 0.833 0.436 2.364
C 2.062 1.258 2.050
C 0.806 1.942 2.478
C -0.501 -1.473 1.465
C -1.183 -2.087 0.421
N -1.319 -1.544 -0.789
H -0.731 -0.500 -4.665
H 0.462 -1.189 -3.524
H -1.247 -1.743 -3.480
H 0.412 1.290 -0.261
H 0.851 -0.115 3.293
H 2.881 1.206 2.750
H 2.349 1.327 1.011
H 0.238 2.476 1.731
H 0.764 2.359 3.472
H -0.435 -1.967 2.425
H -1.643 -3.056 0.562

### CS(=O)(=O)c1cc(C=O)ccn1, C7H7NO3S

Rotational constants (GHz): 1.918, 0.486, 0.423

19
CS(=O)(=O)c1cc(C=O)ccn1 C7H7NO3S
C 0.138 0.910 2.990
S 1.218 0.958 1.600
O 2.414 0.248 1.931
O 1.290 2.302 1.106
C 0.335 0.012 0.369
C 0.287 0.488 -0.934
C -0.345 -0.312 -1.878
C -0.428 0.130 -3.296
O -0.963 -0.520 -4.161
C -0.904 -1.521 -1.474
C -0.810 -1.884 -0.138
N -0.192 -1.134 0.782
H -0.798 1.395 2.730
H -0.012 -0.126 3.277
H 0.653 1.463 3.773
H 0.724 1.445 -1.182
H 0.037 1.105 -3.514
H -1.403 -2.151 -2.196
H -1.240 -2.810 0.217

### CS(=O)(=O)c1cc(CO)ccn1, C7H9NO3S

Rotational constants (GHz): 1.928, 0.465, 0.408

21
CS(=O)(=O)c1cc(CO)ccn1 C7H9NO3S
C -2.936 -0.526 -1.866
S -1.871 -1.528 -0.884
O -1.416 -2.621 -1.688
O -2.500 -1.782 0.381
C -0.485 -0.452 -0.568
C 0.046 -0.404 0.708
C 1.176 0.386 0.911
C 1.800 0.457 2.274
O 2.896 1.349 2.238
C 1.683 1.090 -0.172
C 1.051 0.978 -1.408
N -0.019 0.213 -1.623
H -2.388 -0.199 -2.744
H -3.279 0.316 -1.271
H -3.769 -1.170 -2.140
H -0.421 -0.966 1.505
H 1.043 0.790 2.990
H 2.119 -0.547 2.567
H 3.298 1.370 3.108
H 2.552 1.718 -0.054
H 1.421 1.527 -2.263

### CS(=O)(=O)c1ccnc(C=O)c1, C7H7NO3S

Rotational constants (GHz): 1.527, 0.556, 0.448

19
CS(=O)(=O)c1ccnc(C=O)c1 C7H7NO3S
C 0.473 -0.509 2.711
S -0.392 0.816 1.930
O 0.433 1.983 1.994
O -1.735 0.830 2.426
C -0.462 0.300 0.232
C -1.656 -0.167 -0.297
C -1.673 -0.540 -1.639
N -0.600 -0.483 -2.427
C 0.540 -0.033 -1.891
C 1.711 0.000 -2.812
O 2.817 0.333 -2.461
C 0.667 0.383 -0.569
H -0.098 -1.426 2.598
H 0.545 -0.231 3.761
H 1.463 -0.595 2.273
H -2.543 -0.216 0.317
H -2.585 -0.899 -2.095
H 1.483 -0.313 -3.842
H 1.611 0.767 -0.209

### CS(=O)(=O)c1ccncc1, C6H7NO2S

Rotational constants (GHz): 2.633, 0.829, 0.735

17
CS(=O)(=O)c1ccncc1 C6H7NO2S
C 0.704 1.642 -1.732
S 0.654 -0.119 -1.616
O 2.002 -0.600 -1.627
O -0.309 -0.595 -2.562
C -0.003 -0.396 0.006
C -1.373 -0.502 0.189
C -1.833 -0.720 1.483
N -1.032 -0.831 2.545
C 0.283 -0.733 2.339
C 0.854 -0.515 1.090
H 1.360 2.032 -0.959
H -0.304 2.034 -1.634
H 1.105 1.860 -2.719
H -2.051 -0.440 -0.650
H -2.894 -0.815 1.675
H 0.911 -0.838 3.214
H 1.925 -0.464 0.957